# Reaction enthalpies from bond strengths (calculated, isolated molecules, 298.15 K, bond dissociation enthalpies in kJ/mol, from a machine-learned potential, ±1.8 kJ/mol)

CC(Cl)C1CC1 + Br -> CBr + ClCC1CC1
Broken: C-C in CC(Cl)C1CC1 363.2, Br-H in Br 364.7
Formed: C-Br in CBr 293.5, C-H in ClCC1CC1 399.2
ΔH = 727.9 - 692.7 = 35.2 kJ/mol